Computed bond dissociation enthalpy by substituent (gas phase, 298.15 K, machine-learned potential, ±0.5 kcal/mol)

substituent	molecule	product	bond dissociation enthalpy (kcal/mol)
vinyl	C=CCC(=O)CCC	[CH2]C=C + CCC[C]=O	68.6
4-cyanophenyl	CCCC(=O)Cc1ccc(C#N)cc1	CCC[C]=O + [CH2]c1ccc(C#N)cc1	70.8
ethynyl	C#CCC(=O)CCC	C#C[CH2] + CCC[C]=O	71.5
phenyl	CCCC(=O)Cc1ccccc1	CCC[C]=O + [CH2]c1ccccc1	71.8
dimethylamino	CCCC(=O)CN(C)C	CCC[C]=O + [CH2]N(C)C	74.6
cyano	CCCC(=O)CC#N	CCC[C]=O + [CH2]C#N	74.9
formyl	CCCC(=O)CC=O	CCC[C]=O + [CH2]C=O	75.1
methylthio	CCCC(=O)CSC	CCC[C]=O + [CH2]SC	76.8
amino	CCCC(=O)CN	CCC[C]=O + [CH2]N	77.1
mercapto	CCCC(=O)CS	CCC[C]=O + [CH2]S	77.1
acetyl	CCCC(=O)CC(C)=O	CCC[C]=O + [CH2]C(C)=O	77.6
methoxycarbonyl	CCCC(=O)CC(=O)OC	CCC[C]=O + [CH2]C(=O)OC	78.3
carboxy	CCCC(=O)CC(=O)O	CCC[C]=O + [CH2]C(=O)O	78.5
acetamido	CCCC(=O)CNC(C)=O	CCC[C]=O + [CH2]NC(C)=O	78.8
methoxy	CCCC(=O)COC	CCC[C]=O + [CH2]OC	78.9
chloro	CCCC(=O)CCl	CCC[C]=O + [CH2]Cl	79.7
cyclopropyl	CCCC(=O)CC1CC1	CCC[C]=O + [CH2]C1CC1	80.5
nitro	CCCC(=O)C[N+](=O)[O-]	CCC[C]=O + [CH2][N+](=O)[O-]	80.6
bromo	CCCC(=O)CBr	CCC[C]=O + [CH2]Br	81.2
carbamoyl	CCCC(=O)CC(N)=O	CCC[C]=O + [CH2]C(N)=O	81.3
acetoxy	CCCC(=O)COC(C)=O	CCC[C]=O + [CH2]OC(C)=O	82.0
hydroxy	CCCC(=O)CO	CCC[C]=O + [CH2]O	82.5
fluoro	CCCC(=O)CF	CCC[C]=O + [CH2]F	83.3
trifluoromethyl	CCCC(=O)CC(F)(F)F	CCC[C]=O + [CH2]C(F)(F)F	83.4
tert-butyl	CCCC(=O)CC(C)(C)C	CCC[C]=O + [CH2]C(C)(C)C	83.4
methyl	CCCC(=O)CC	CCC[C]=O + [CH2]C	83.5
ethyl	CCCC(=O)CCC	[CH2]CC + CCC[C]=O	83.8
isopropyl	CCCC(=O)CC(C)C	CCC[C]=O + [CH2]C(C)C	84.1
H	CCCC(C)=O	CCC[C]=O + [CH3]	84.3
benzyl	CCCC(=O)CCc1ccccc1	CCC[C]=O + [CH2]Cc1ccccc1	85.0
trimethylsilyl	CCCC(=O)C[Si](C)(C)C	CCC[C]=O + [CH2][Si](C)(C)C	85.0
aminomethyl	CCCC(=O)CCN	CCC[C]=O + [CH2]CN	85.5
hydroxymethyl	CCCC(=O)CCO	CCC[C]=O + [CH2]CO	86.2
methylsulfonyl	CCCC(=O)CS(C)(=O)=O	CCC[C]=O + [CH2]S(C)(=O)=O	86.2

substituent	molecule	product	bond dissociation enthalpy (kcal/mol)
vinyl	C=CC1CN(Br)CCO1	C=C[C]1CN(Br)CCO1 + [H]	82.8
ethynyl	C#CC1CN(Br)CCO1	C#C[C]1CN(Br)CCO1 + [H]	86.6
phenyl	BrN1CCOC(c2ccccc2)C1	BrN1CCO[C](c2ccccc2)C1 + [H]	86.7
cyano	N#CC1CN(Br)CCO1	N#C[C]1CN(Br)CCO1 + [H]	88.2
carbamoyl	NC(=O)C1CN(Br)CCO1	NC(=O)[C]1CN(Br)CCO1 + [H]	90.4
methylthio	CSC1CN(Br)CCO1	CS[C]1CN(Br)CCO1 + [H]	91.7
cyclopropyl	BrN1CCOC(C2CC2)C1	BrN1CCO[C](C2CC2)C1 + [H]	93.1
acetamido	CC(=O)NC1CN(Br)CCO1	CC(=O)N[C]1CN(Br)CCO1 + [H]	93.2
mercapto	SC1CN(Br)CCO1	S[C]1CN(Br)CCO1 + [H]	93.7
dimethylamino	CN(C)C1CN(Br)CCO1	CN(C)[C]1CN(Br)CCO1 + [H]	94.1
tert-butyl	CC(C)(C)C1CN(Br)CCO1	CC(C)(C)[C]1CN(Br)CCO1 + [H]	94.5
methylsulfonyl	CS(=O)(=O)C1CN(Br)CCO1	CS(=O)(=O)[C]1CN(Br)CCO1 + [H]	94.8
amino	NC1CN(Br)CCO1	N[C]1CN(Br)CCO1 + [H]	95.4
H	BrN1CCOCC1	BrN1C[CH]OCC1 + [H]	95.5
methoxy	COC1CN(Br)CCO1	CO[C]1CN(Br)CCO1 + [H]	95.5
chloro	ClC1CN(Br)CCO1	Cl[C]1CN(Br)CCO1 + [H]	95.6
benzyl	BrN1CCOC(Cc2ccccc2)C1	BrN1CCO[C](Cc2ccccc2)C1 + [H]	95.8
bromo	BrC1CN(Br)CCO1	Br[C]1CN(Br)CCO1 + [H]	95.8
hydroxy	OC1CN(Br)CCO1	O[C]1CN(Br)CCO1 + [H]	95.9
methyl	CC1CN(Br)CCO1	C[C]1CN(Br)CCO1 + [H]	96.1
isopropyl	CC(C)C1CN(Br)CCO1	CC(C)[C]1CN(Br)CCO1 + [H]	96.2
ethyl	CCC1CN(Br)CCO1	CC[C]1CN(Br)CCO1 + [H]	96.4
aminomethyl	NCC1CN(Br)CCO1	NC[C]1CN(Br)CCO1 + [H]	96.7
trifluoromethyl	FC(F)(F)C1CN(Br)CCO1	FC(F)(F)[C]1CN(Br)CCO1 + [H]	96.9
fluoro	FC1CN(Br)CCO1	F[C]1CN(Br)CCO1 + [H]	97.3
hydroxymethyl	OCC1CN(Br)CCO1	OC[C]1CN(Br)CCO1 + [H]	97.6
acetoxy	CC(=O)OC1CN(Br)CCO1	CC(=O)O[C]1CN(Br)CCO1 + [H]	99.3

substituent	molecule	product	bond dissociation enthalpy (kcal/mol)
dihydroxyboryl	CSC(=O)CCC(=O)B(O)O	CSC(=O)[CH]CC(=O)B(O)O + [H]	91.2
4-methoxyphenyl	COc1ccc(C(=O)CCC(=O)SC)cc1	COc1ccc(C(=O)C[CH]C(=O)SC)cc1 + [H]	93.3
H	CSC(=O)CCC=O	CSC(=O)[CH]CC=O + [H]	93.6
methylsulfonyl	CSC(=O)CCC(=O)S(C)(=O)=O	CSC(=O)[CH]CC(=O)S(C)(=O)=O + [H]	93.9
hydroxy	CSC(=O)CCC(=O)O	CSC(=O)[CH]CC(=O)O + [H]	94.2
nitro	CSC(=O)CCC(=O)[N+](=O)[O-]	CSC(=O)[CH]CC(=O)[N+](=O)[O-] + [H]	95.0